Dissociation curves of O=C/C=N/O and CSC, H···S, computed (isolated molecules, molecules kept rigid in the shapes that they have in contact, zero with the same shapes far apart, ±0.4 kJ/mol)

distance (Å)	energy (kJ/mol)
1.84	-13
2.04	-32
2.24	-36
2.44	-34
2.64	-29
2.94	-22
3.24	-16
3.74	-9
4.24	-6
5.24	-2
6.24	-1
8.24	0